A distorted molecule: computed positions (bohr) and forces (hartree/bohr, ±0.00018); atoms in the order of the SMILES, hydrogens last

O=[N+]([O-])[C@H]1O[C@H]1OC(F)(F)F

Energy above the relaxed shape: 0.0311 hartree

13
positions, forces
O 1.030 -2.307 -4.036 0.0001 0.0002 0.0013
N -0.867 -1.044 -3.845 0.0008 -0.0004 -0.0033
O -1.799 0.336 -5.444 -0.0003 -0.0003 0.0013
C -2.311 -1.103 -1.430 0.0100 0.0039 -0.0032
O -1.335 -2.631 0.482 0.0021 0.0091 0.0009
C -1.137 0.014 0.781 0.0255 0.0038 0.0182
O 1.395 1.101 0.694 -0.1383 -0.0423 -0.1846
C 2.589 1.390 2.594 0.0711 0.0163 0.1192
F 1.457 3.019 4.149 -0.0008 0.0122 0.0224
F 4.810 2.290 1.961 0.0212 0.0078 0.0078
F 2.881 -0.759 3.849 0.0086 -0.0125 0.0203
H -4.317 -1.101 -1.800 -0.0004 0.0015 0.0005
H -2.231 0.834 2.301 0.0005 0.0007 -0.0008

Bond to hydrogen, length, relaxed length, force on H away from its neighbour:
C4–H12 2.040 2.040 0.0003
C6–H13 2.044 2.044 -0.0006